Tautomers (calculated, isolated molecules, 298.15 K, ±1.2 to 3 kJ/mol)

tautomer A: tautomer B | ΔH (A to B) (kJ/mol) | ΔG (A to B) (kJ/mol)
- C=CC(OCC=N)C1CCC1: C=CC(OC=CN)C1CCC1 | -2 | 0
- OCCC(O)=NCBr: O=C(CCO)NCBr | -59 | -61
- OCC=C(O)NCBr: O=C(CCO)NCBr | -84 | -86
- CC(O)=COC(=O)c1cccc(CO)c1: CC(=O)COC(=O)c1cccc(CO)c1 | -37 | -37
- C=C(O)COC(=O)c1cccc(CO)c1: CC(=O)COC(=O)c1cccc(CO)c1 | -39 | -43
- CN(C)C=C(O)NC=CO: CN(C)CC(=O)NCC=O | -119 | -120
- CN(C)CC(O)=NC=CO: CN(C)CC(=O)NCC=O | -59 | -62
- CN(C)CC(=O)NC=CO: CN(C)CC(=O)NCC=O | -11 | -16
- CN(C)CC(O)=NCC=O: CN(C)CC(=O)NCC=O | -56 | -55
- CC#CC(=O)C(O)CC1CCC1: CC#CC(O)C(=O)CC1CCC1 | 5 | 3
- CC#CC(O)C(O)=CC1CCC1: CC#CC(O)C(=O)CC1CCC1 | -45 | -45
- CC#CC(O)=C(O)CC1CCC1: CC#CC(O)C(=O)CC1CCC1 | -24 | -23
- CN(C)CC(O)=NCCc1ccccc1: CN(C)CC(=O)NCCc1ccccc1 | -66 | -66
- CN(C)C=C(O)NCCc1ccccc1: CN(C)CC(=O)NCCc1ccccc1 | -96 | -95
- OC(O)=CC1COO1: O=C(O)CC1COO1 | -82 | -85
- CC(O)=CCc1cccc(CN)c1: CC(=O)CCc1cccc(CN)c1 | -43 | -45
- C=C(O)CCc1cccc(CN)c1: CC(=O)CCc1cccc(CN)c1 | -48 | -50
- CC=C(O)OO[N+](=O)[O-]: CCC(=O)OO[N+](=O)[O-] | -94 | -94
- COCc1[nH]nnc1S(C)(=O)=O: COCc1nn[nH]c1S(C)(=O)=O | 6 | 8
- COCc1n[nH]nc1S(C)(=O)=O: COCc1nn[nH]c1S(C)(=O)=O | 8 | 7
- OC(=NC(C(F)(F)F)C(F)(F)F)c1ccccc1: O=C(NC(C(F)(F)F)C(F)(F)F)c1ccccc1 | -57 | -57
- CCC=C(N)O: CCCC(N)=O | -101 | -103
- CCCC(=N)O: CCCC(N)=O | -49 | -52